One bond to hydrogen stretched or pressed: calculated positions (Å) and forces (meV/Å, ±9); atoms in the order of the SMILES, hydrogens last

molecule	bond	relaxed length (Å)	length (Å)	force on H, away from its neighbour (meV/Å)	energy above the relaxed shape (meV)
C=C(C)n1cccc1	C3–H13	1.090	0.960	6339	363
OB(O)Cc1ccccc1	O1–H11	0.960	1.151	-5179	616
CS(=O)(=O)[C@H]1C[C@H]1/C=C\C(N)=O	C1–H13	1.087	1.000	3823	153

# C=C(C)n1cccc1

17
positions, forces
C -1.629 0.963 1.206 13 3 -10
C -1.034 -0.003 0.501 -6 23 127
C -1.687 -1.328 0.260 767 988 5888
N 0.249 0.154 -0.064 3 10 5
C 1.048 1.273 0.023 -22 7 16
C 2.216 1.028 -0.644 18 -28 -27
C 2.139 -0.294 -1.166 35 37 -5
C 0.925 -0.803 -0.795 -51 -20 13
H -1.173 1.922 1.390 -2 19 -2
H -2.610 0.786 1.616 4 -1 3
H -2.660 -1.342 0.742 28 9 89
H -1.088 -2.143 0.666 2 22 112
H -1.810 -1.489 -0.678 -795 -1059 -6199
H 0.724 2.150 0.551 2 -5 -4
H 3.034 1.720 -0.748 -1 -1 3
H 2.885 -0.810 -1.743 0 -3 -5
H 0.488 -1.764 -0.990 5 0 -2

# OB(O)Cc1ccccc1

19
positions, forces
O 0.930 0.736 2.243 -1334 -4348 -1820
B 0.673 1.801 1.431 -82 -361 -88
O 1.023 3.044 1.861 21 48 47
C -0.027 1.664 0.018 -26 1 -43
C -0.214 0.244 -0.431 31 82 15
C 0.698 -0.365 -1.296 -8 -23 -19
C 0.552 -1.697 -1.668 32 28 -4
C -0.508 -2.450 -1.175 -13 17 15
C -1.420 -1.859 -0.308 -16 -60 -7
C -1.272 -0.526 0.060 3 23 35
H 0.599 -0.261 1.772 1393 4617 1906
H 1.423 3.017 2.733 2 0 -6
H -0.993 2.171 0.081 -14 4 -3
H 0.555 2.227 -0.714 12 5 -22
H 1.524 0.216 -1.686 -2 -7 4
H 1.266 -2.145 -2.344 -1 -2 -1
H -0.622 -3.484 -1.466 -8 -18 0
H -2.251 -2.432 0.078 2 -2 -1
H -1.992 -0.070 0.729 6 -6 -8

# CS(=O)(=O)[C@H]1C[C@H]1/C=C\C(N)=O

23
positions, forces
C 1.664 0.409 -1.760 624 2709 2329
S 2.402 -0.253 -0.301 -46 113 79
O 3.557 -1.007 -0.685 30 -25 -24
O 2.526 0.808 0.661 9 -36 -7
C 1.189 -1.382 0.273 -2 2 0
C 0.976 -1.514 1.750 -5 -9 -8
C -0.107 -0.904 0.907 42 14 11
C -0.414 0.533 1.055 1 -26 -13
C -1.451 1.172 0.499 -14 5 -18
C -2.420 0.547 -0.435 7 14 25
N -3.526 1.303 -0.683 -18 -3 -14
O -2.247 -0.534 -0.976 2 -5 -9
H 1.488 -0.340 -2.398 -667 -2860 -2447
H 0.743 0.919 -1.490 26 41 38
H 2.388 1.104 -2.177 14 55 40
H 1.135 -2.266 -0.346 2 2 1
H 1.542 -0.835 2.371 0 0 -2
H 0.835 -2.510 2.138 2 6 2
H -0.943 -1.525 0.631 -22 -10 -3
H 0.258 1.106 1.680 3 5 8
H -1.595 2.220 0.729 -3 5 0
H -4.248 0.899 -1.251 10 5 12
H -3.734 2.118 -0.139 6 -2 -1